# Bond strengths (calculated, gas phase, 298.15 K, from a machine-learned potential, ±2 kJ/mol)

## N#CCC(=O)NCCl

bond: radicals formed, bond dissociation enthalpy (kJ/mol)
C-C: [C]#N + [CH2]C(=O)NCCl, 490
C-C: [CH2]C#N + O=[C]NCCl, 337
C-N: N#CC[C]=O + [NH]CCl, 415
C-N: N#CCC([NH])=O + [CH2]Cl, 407
C-Cl: [CH2]NC(=O)CC#N + [Cl], 324
C-H: N#C[CH]C(=O)NCCl + [H], 383
N-H: N#CCC(=O)[N]CCl + [H], 471
C-H: N#CCC(=O)N[CH]Cl + [H], 398

## CC(C)(C)CC(N)(N)O

C-C: [CH3] + C[C](C)CC(N)(N)O, 348
C-C: C[C](C)C + [CH2]C(N)(N)O, 350
C-C: [CH2]C(C)(C)C + N[C](N)O, 348
C-N: CC(C)(C)C[C](N)O + [NH2], 366
C-O: CC(C)(C)C[C](N)N + [OH], 398
C-H: [CH2]C(C)(C)CC(N)(N)O + [H], 423
C-H: CC(C)(C)[CH]C(N)(N)O + [H], 411
N-H: CC(C)(C)CC([NH])(N)O + [H], 432
O-H: CC(C)(C)CC(N)(N)[O] + [H], 439

## COC(=O)CSCC=O

C-O: [CH3] + [O]C(=O)CSCC=O, 367
C-O: C[O] + O=[C]CSCC=O, 416
C-C: CO[C]=O + [CH2]SCC=O, 358
C-S: [CH2]C(=O)OC + O=CC[S], 293
C-S: COC(=O)C[S] + [CH2]C=O, 285
C-C: [CH2]SCC(=O)OC + [CH]=O, 321
C-H: [CH2]OC(=O)CSCC=O + [H], 417
C-H: COC(=O)[CH]SCC=O + [H], 369
C-H: COC(=O)CS[CH]C=O + [H], 348
C-H: COC(=O)CSC[C]=O + [H], 373

## C=CCC(CN)C(=C)C

C-C: [CH]=C + [CH2]C(CN)C(=C)C, 423
C-C: [CH2]C=C + C=C(C)[CH]CN, 262
C-C: C=CC[CH]C(=C)C + [CH2]N, 291
C-N: [CH2]C(CC=C)C(=C)C + [NH2], 362
C-C: C=CC[CH]CN + C=[C]C, 410
C-C: C=[C]C(CN)CC=C + [CH3], 415
C-H: [CH]=CCC(CN)C(=C)C + [H], 465
C-H: C=[C]CC(CN)C(=C)C + [H], 452
C-H: C=C[CH]C(CN)C(=C)C + [H], 361
C-H: C=CC[C](CN)C(=C)C + [H], 365
C-H: C=CCC([CH]N)C(=C)C + [H], 381
N-H: C=CCC(C[NH])C(=C)C + [H], 419
C-H: [CH]=C(C)C(CN)CC=C + [H], 468
C-H: [CH2]C(=C)C(CN)CC=C + [H], 371